**Reaction thermochemistry (computed, gas phase, 298.15 K, ±4 kJ/mol)**

reaction: type; ΔH (kJ/mol)
O=C(CO)ON=Cc1ccc(C(F)(F)F)cc1 → O=CC(=O)ON=Cc1ccc(C(F)(F)F)cc1 + hydrogen ([H][H]): loss of hydrogen from the alcohol; 109.3
C#Cc1cc(CC)n[nH]1 + nitric acid (O[N+](=O)[O-]) → C#Cc1[nH]nc(CC)c1[N+](=O)[O-] + water (O): nitration of the aromatic ring with nitric acid; -111.5
CC(C)(C)c1cccc(NC(=O)CF)c1 + methane (C) → isobutane (CC(C)C) + Cc1cccc(NC(=O)CF)c1: exchange of groups with methane; 14.0
COC(=O)c1cccc2ccc(S)nc12 + methane (C) → methyl formate (COC=O) + Cc1cccc2ccc(S)nc12: exchange of groups with methane; 15.8